Computed positions (Å) and forces (kJ/mol/Å, ±0.9), distorted molecules. Atoms in the order of the SMILES, hydrogens last

# [N-]=[N+]=CCc1cccs1

Energy above the relaxed shape: 528.4 kJ/mol

15
positions, forces
N -2.968 -0.520 0.035 -1421.2 -2157.8 1076.0
N -2.446 0.234 -0.322 1371.4 2255.9 -1157.9
C -1.887 1.279 -0.962 849.2 -1070.5 197.6
C -0.203 0.948 -1.228 -484.1 287.1 445.0
C 0.385 0.246 -0.097 90.9 -197.4 150.7
C 1.090 -1.001 -0.143 -486.5 422.7 -1209.2
C 1.668 -1.415 0.846 503.2 -369.7 1312.0
C 1.401 -0.639 2.076 -191.3 70.0 -666.7
S 0.318 0.634 1.568 71.0 16.5 4.6
H -2.393 2.015 -1.098 -543.1 831.9 -148.3
H -0.096 0.449 -2.060 52.3 -256.3 -421.6
H 0.044 1.957 -1.347 124.7 131.6 -13.6
H 1.202 -1.467 -1.182 -16.9 53.8 149.2
H 2.221 -2.346 1.062 -23.3 58.0 -86.6
H 1.542 -0.648 3.057 104.0 -75.8 368.8

# O=[N+]([O-])c1ccc(/C=C\C=C\S)cc1

Energy above the relaxed shape: 99.1 kJ/mol

23
positions, forces
O 4.209 -0.430 -2.594 -0.1 -0.1 0.8
N 3.855 -0.375 -1.425 2.1 1.7 2.4
O 4.571 -0.626 -0.466 -2.5 -0.2 -2.7
C 2.469 0.022 -1.153 -0.2 -1.5 1.4
C 2.031 0.072 0.161 -1.9 0.3 -2.5
C 0.717 0.441 0.410 -2.9 3.0 3.4
C -0.156 0.752 -0.640 -8.2 22.9 -24.7
C -1.548 1.155 -0.410 -136.5 269.6 -227.8
C -2.402 0.645 0.501 -17.8 33.5 -26.2
C -2.165 -0.468 1.394 3.7 -4.0 0.5
C -3.069 -0.830 2.320 -3.0 4.0 -0.7
S -2.960 -2.160 3.441 0.1 0.5 -0.3
C 0.335 0.719 -1.951 2.8 -3.5 -4.9
C 1.642 0.345 -2.219 -0.6 -1.9 1.8
H 2.716 -0.160 0.960 -0.2 -0.4 0.7
H 0.375 0.522 1.431 -0.1 0.3 0.8
H -2.039 2.157 -1.270 157.3 -320.2 274.3
H -3.394 1.082 0.546 3.1 -2.4 2.4
H -1.252 -1.039 1.288 2.7 -1.3 -0.6
H -3.989 -0.268 2.435 2.1 -2.2 -0.2
H -1.765 -2.606 3.036 0.4 -0.4 -0.2
H -0.323 0.977 -2.769 0.1 1.5 3.4
H 2.027 0.301 -3.225 -0.4 0.6 -1.1